Heats of reaction, calculated (isolated molecules, 298.15 K, from a machine-learned potential, ±2 kJ/mol)

reaction: type; reaction enthalpy (kJ/mol); ΔG (kJ/mol)
- C=CCN(C)C(=O)CN + Br -> CC(Br)CN(C)C(=O)CN: addition of hydrogen bromide to the C=C bond; -85; -39
- C=CCN(C)C(=O)CN + O -> CC(O)CN(C)C(=O)CN: addition of water to the C=C bond; -57; -5
- CCNS(=O)(=O)CO -> CCNS(=O)(=O)C=O + [H][H]: loss of hydrogen from the alcohol; 108; 70
- CCNS(=O)(=O)CO + ClCl -> O=S(=O)(CO)NCCCl + Cl: chlorination of a saturated carbon; -114; -112
- CSC(C)=S + ClCl -> CC(=S)SCCl + Cl: chlorination of a saturated carbon; -99; -98
- CSC(C)=S + ClCl -> CSC(=S)CCl + Cl: chlorination of a saturated carbon; -105; -101
- FC=CP + C=CC=C -> FC1CC=CCC1P: Diels-Alder reaction with 1,3-butadiene; -174; -112
- FC=CP + O -> OC(P)CF: addition of water to the C=C bond; -33; 15
- CC(=O)OCC(C)C#N + O -> CC(=O)O + CC(C#N)CO: hydrolysis of the C(=O)-O bond; 13; 7
- CC(=O)OCC(C)C#N + ClCl -> CC(=O)OCC(C)(Cl)C#N + Cl: chlorination of a saturated carbon; -105; -102